Calculated positions (Å), a relaxed molecule. Atoms in the order of the SMILES, hydrogens last

N#Cc1ccc(/C=C/OCBr)cc1

atom x y z
N1 -5.344 1.167 -1.355
C2 -4.240 0.940 -1.082
C3 -2.877 0.661 -0.741
C4 -1.841 1.153 -1.536
C5 -0.526 0.884 -1.194
C6 -0.214 0.121 -0.064
C7 1.195 -0.150 0.237
C8 1.596 -1.184 0.983
O9 2.874 -1.506 1.323
C10 3.881 -0.629 0.969
Br11 4.377 -0.755 -0.925
C12 -1.264 -0.348 0.735
C13 -2.582 -0.090 0.399
H14 -2.073 1.741 -2.413
H15 0.275 1.261 -1.815
H16 1.919 0.500 -0.235
H17 0.913 -1.911 1.396
H18 3.604 0.408 1.136
H19 4.768 -0.915 1.516
H20 -1.052 -0.898 1.641
H21 -3.386 -0.452 1.022

Bonds of each atom but hydrogen, with their lengths:
N1: C2 1.160
C2: N1 1.160, C3 1.432
C3: C2 1.432, C4 1.395, C13 1.397
C4: C3 1.395, C5 1.385, H14 1.081
C5: C4 1.385, C6 1.399, H15 1.081
C6: C5 1.399, C7 1.466, C12 1.400
C7: C6 1.466, C8 1.337, H16 1.081
C8: C7 1.337, O9 1.361, H17 1.080
O9: C8 1.361, C10 1.381
C10: O9 1.381, Br11 1.962, H18 1.086, H19 1.081
Br11: C10 1.962
C12: C6 1.400, C13 1.384, H20 1.081
C13: C3 1.397, C12 1.384, H21 1.080

Angles: N1–C2–C3 180°, C2–C3–C4 120°, C2–C3–C13 120°, C4–C3–C13 120°, C3–C4–C5 120°, C4–C5–C6 121°, C5–C6–C7 119°, C5–C6–C12 118°, C7–C6–C12 123°, C6–C7–C8 123°, C7–C8–O9 127°, C8–O9–C10 118°, O9–C10–Br11 113°, C6–C12–C13 121°, C3–C13–C12 120°

C7=C8 E: C6 and O9 on opposite sides